Distorted molecules, calculated positions (Å), displacements from the relaxed shape (Å), forces (kJ/mol/Å, ±0.9) and work on the way back, half of force times distance (kJ/mol). Atoms in the order of the SMILES, hydrogens last

## C=C[C@H](CN)O/C=C/C(C)C

28
positions, displacements, forces, work
C -0.369 -2.264 1.842 0.063 -0.049 0.027 155.3 -260.9 2.9 -11.3
C -0.555 -2.280 0.536 0.084 -0.117 0.035 -124.3 447.8 117.2 29.4
C -1.235 -1.195 -0.266 0.240 -0.076 -0.092 -857.0 13.9 1169.4 157.2
C -2.807 -1.696 -0.577 0.031 -0.015 -0.001 435.3 190.6 -669.8 -5.7
N -3.684 -0.660 -1.208 0.036 0.080 0.035 45.9 -36.8 78.6 -0.7
O -0.879 -0.749 -1.319 -0.005 -0.067 0.070 548.5 382.0 -1106.6 52.9
C 0.177 0.192 -1.353 -0.014 0.031 -0.054 -266.5 -295.2 5.4 2.9
C 0.732 0.583 -0.286 -0.045 -0.062 -0.082 423.0 265.6 677.6 45.5
C 2.037 1.497 -0.213 0.095 -0.093 0.057 -557.7 429.7 -363.3 56.8
C 3.113 1.004 0.514 -0.051 0.018 0.096 510.4 -280.8 -803.4 54.1
C 1.751 2.975 0.472 0.167 0.042 0.109 -827.1 -390.3 -191.7 87.7
H -0.704 -1.491 2.451 0.116 -0.041 -0.023 -47.8 136.3 70.5 6.4
H 0.201 -3.078 2.365 0.073 -0.057 0.099 -83.8 70.2 -59.5 8.0
H -0.376 -2.864 -0.224 -0.137 0.067 -0.071 204.8 -455.8 -270.3 19.7
H -1.500 -0.191 0.413 0.120 0.067 -0.075 52.3 -217.5 -25.5 3.2
H -3.228 -2.025 0.214 0.099 0.033 -0.108 -268.8 -229.2 523.2 45.3
H -2.564 -2.569 -1.340 0.108 -0.037 -0.102 -105.5 156.6 127.2 15.1
H -3.305 -0.314 -2.097 -0.064 0.024 -0.060 -16.7 2.5 92.5 2.2
H -3.982 0.103 -0.544 -0.034 0.077 0.079 86.5 -115.8 -117.5 10.6
H 0.568 0.422 -2.264 0.028 -0.003 0.025 33.1 39.4 -255.8 2.8
H 0.541 0.321 0.828 0.097 -0.036 0.042 -45.7 -9.7 -225.2 6.8
H 2.180 1.800 -1.310 -0.005 0.041 0.013 67.8 -67.8 133.1 0.7
H 3.920 1.686 0.457 -0.092 0.017 0.078 90.8 60.6 30.6 2.5
H 3.493 0.032 -0.095 0.040 -0.015 -0.041 -45.4 170.4 160.0 5.5
H 2.911 0.738 1.383 -0.034 -0.042 -0.084 -170.4 -218.1 764.9 24.6
H 1.218 2.752 1.431 -0.078 -0.042 0.024 138.6 82.9 -22.2 7.4
H 2.474 3.604 0.278 0.039 -0.011 -0.062 395.2 286.1 22.6 -5.4
H 0.792 3.532 -0.150 0.043 0.131 0.006 229.6 -156.5 135.2 4.9

Sum of the work: 629.0 kJ/mol. Energy above the relaxed shape: 612.9 kJ/mol

## F[C@H]1C[C@H]1Oc1ccccc1

20
positions, displacements, forces, work
F 2.358 -0.198 -1.239 0.000 0.000 0.000 -1.1 0.6 2.1 0.0
C 2.593 0.066 0.076 0.000 0.000 0.000 1.1 -0.2 2.0 0.0
C 2.801 1.495 0.456 0.000 0.000 0.000 -0.6 4.7 -6.3 0.0
C 1.523 0.802 0.823 0.000 0.000 0.000 11.0 -9.6 7.8 0.0
O 0.408 1.237 0.118 0.000 0.000 0.000 1.4 -48.1 13.2 0.0
C -0.602 0.328 -0.058 0.000 0.000 0.000 -161.1 445.6 -198.5 0.0
C -0.714 -0.920 0.259 -0.178 0.078 -0.095 939.9 -408.5 517.0 124.1
C -1.629 -1.835 0.125 0.000 0.000 0.000 -418.0 -180.3 -128.2 0.0
C -2.768 -1.361 -0.507 0.000 0.000 0.000 -86.0 -40.9 -25.0 0.0
C -2.818 -0.029 -0.916 0.000 0.000 0.000 -3.9 1.4 -3.3 0.0
C -1.742 0.815 -0.693 0.000 0.000 0.000 -17.8 76.8 -30.3 0.0
H 3.149 -0.724 0.558 0.000 0.000 0.000 -2.2 0.8 -0.7 0.0
H 3.514 1.737 1.227 0.000 0.000 0.000 -0.6 0.0 0.6 0.0
H 2.710 2.202 -0.357 0.000 0.000 0.000 0.8 -1.4 2.4 0.0
H 1.337 0.534 1.856 0.000 0.000 0.000 1.0 -0.7 -0.1 0.0
H 0.349 -1.386 0.832 0.000 0.000 0.000 -275.4 128.8 -149.1 0.0
H -1.574 -2.866 0.443 0.000 0.000 0.000 30.5 21.7 7.1 0.0
H -3.608 -2.017 -0.683 0.000 0.000 0.000 -9.1 4.9 -5.5 0.0
H -3.699 0.353 -1.412 0.000 0.000 0.000 1.1 -1.3 1.2 0.0
H -1.762 1.849 -1.003 0.000 0.000 0.000 -11.1 5.7 -6.8 0.0

Sum of the work: 124.1 kJ/mol. Energy above the relaxed shape: 135.8 kJ/mol